**Calculated isomers of C9H15N (gas phase, 298.15 K, machine-learned potential, ±0.2 kcal/mol)**

isomer: relative enthalpy (kcal/mol)
CC#CCN(C)/C=C\CC: 3.8
CC#CCN(C)/C=C/CC: 0.0